**Vibrations, computed (gas phase, harmonic)**

CCOCC(=O)NC1([C@H](O)N(O)[C@@]23C[C@H](C)C[C@H]2CCN3)CC1, C16H29N3O4:

Harmonic vibrations (cm^-1): 23, 32, 42, 63, 66, 83, 94, 107, 128, 154, 161, 176, 183, 210, 230, 234, 252, 265, 271, 289, 294, 324, 330, 337, 345, 412, 418, 428, 439, 454, 490, 498, 528, 542, 553, 583, 606, 646, 651, 674, 680, 717, 738, 765, 782, 801, 808, 820, 832, 856, 869, 904, 911, 921, 932, 933, 945, 959, 990, 1006, 1022, 1029, 1035, 1039, 1048, 1055, 1056, 1059, 1065, 1084, 1094, 1104, 1107, 1121, 1158, 1168, 1174, 1184, 1195, 1203, 1211, 1221, 1235, 1250, 1255, 1264, 1274, 1286, 1292, 1302, 1313, 1317, 1333, 1340, 1353, 1354, 1362, 1373, 1385, 1392, 1407, 1410, 1424, 1428, 1431, 1458, 1462, 1475, 1490, 1498, 1499, 1502, 1502, 1504, 1506, 1510, 1511, 1522, 1529, 1570, 1725, 3006, 3008, 3014, 3020, 3033, 3046, 3049, 3054, 3061, 3065, 3070, 3080, 3094, 3095, 3099, 3102, 3103, 3118, 3126, 3133, 3147, 3151, 3166, 3246, 3261, 3537, 3565, 3595, 3742
Zero-point energy: 1202 kJ/mol
Entropy at 298.15 K (vibrations below 60 cm^-1 counted as 60): 656.2 J/(mol K)
Rotational constants (GHz): 0.344, 0.228, 0.165

CCOCC(=O)NC1([C@H](O)N(O)[C@@]23C[C@H](C)C[C@@H]2CCN3)CC1, C16H29N3O4:

Harmonic vibrations (cm^-1): 13, 26, 27, 41, 57, 75, 86, 96, 101, 116, 144, 163, 189, 211, 222, 232, 238, 242, 272, 282, 294, 302, 313, 329, 348, 365, 380, 408, 435, 462, 471, 480, 515, 521, 544, 559, 586, 606, 609, 617, 659, 688, 720, 761, 776, 817, 832, 840, 860, 870, 880, 898, 911, 925, 934, 937, 954, 958, 961, 984, 1014, 1016, 1024, 1035, 1040, 1052, 1061, 1079, 1084, 1090, 1099, 1103, 1107, 1116, 1138, 1145, 1175, 1185, 1190, 1193, 1200, 1214, 1237, 1255, 1269, 1274, 1278, 1282, 1294, 1299, 1322, 1330, 1341, 1347, 1348, 1355, 1361, 1364, 1367, 1379, 1393, 1405, 1413, 1416, 1423, 1470, 1481, 1486, 1491, 1495, 1496, 1499, 1503, 1504, 1506, 1509, 1514, 1526, 1528, 1558, 1731, 3010, 3012, 3016, 3025, 3027, 3047, 3048, 3054, 3057, 3076, 3080, 3088, 3091, 3094, 3100, 3103, 3110, 3112, 3118, 3125, 3137, 3144, 3156, 3233, 3252, 3542, 3595, 3614, 3825
Zero-point energy: 1199 kJ/mol
Entropy at 298.15 K (vibrations below 60 cm^-1 counted as 60): 672.8 J/(mol K)
Rotational constants (GHz): 0.367, 0.170, 0.150

CCc1cc(N)nc(N)c1, C7H11N3:

Harmonic vibrations (cm^-1): 27, 120, 191, 209, 233, 300, 305, 323, 369, 386, 502, 515, 525, 553, 568, 617, 678, 694, 755, 795, 827, 830, 928, 999, 1017, 1023, 1090, 1090, 1112, 1167, 1184, 1266, 1288, 1332, 1350, 1409, 1432, 1486, 1496, 1503, 1515, 1525, 1623, 1642, 1648, 1670, 3039, 3046, 3088, 3119, 3122, 3181, 3183, 3582, 3583, 3699, 3700
Zero-point energy: 469 kJ/mol
Entropy at 298.15 K (vibrations below 60 cm^-1 counted as 60): 402.1 J/(mol K)
Rotational constants (GHz): 1.826, 1.070, 0.717

N#CC[C@H](C#N)C(F)F, C5H4F2N2:

Harmonic vibrations (cm^-1): 61, 78, 112, 162, 200, 221, 346, 365, 432, 485, 570, 586, 710, 833, 936, 976, 1045, 1104, 1132, 1180, 1236, 1295, 1345, 1378, 1407, 1422, 1484, 2303, 2306, 3082, 3088, 3121, 3140
Zero-point energy: 228 kJ/mol
Entropy at 298.15 K (vibrations below 60 cm^-1 counted as 60): 393.2 J/(mol K)
Rotational constants (GHz): 2.213, 1.187, 0.880